**Geometry and vibrations (computed, isolated molecules, Å, at the energy minimum)**

CCCC(=O)/N=C/C(=O)OC, C7H11NO3:

Vibrational wavenumbers, cm⁻¹: 26, 31, 74, 89, 113, 128, 157, 191, 211, 238, 287, 306, 348, 426, 520, 588, 627, 716, 727, 796, 876, 887, 901, 928, 1001, 1068, 1075, 1104, 1111, 1176, 1186, 1222, 1250, 1306, 1350, 1357, 1379, 1407, 1420, 1459, 1483, 1492, 1498, 1506, 1508, 1517, 1700, 1775, 1785, 3038, 3039, 3055, 3068, 3078, 3096, 3100, 3116, 3125, 3152, 3188
Zero-point energy: 112.1 kcal/mol
Entropy at 298.15 K (vibrations below 60 cm^-1 counted as 60): 468.3 J/(mol K)
Rotational constants (GHz): 2.908, 0.417, 0.403

22
CCCC(=O)/N=C/C(=O)OC C7H11NO3
C 1.1992 3.3924 0.0901
C 1.8210 2.5016 -0.9764
C 1.5267 1.0284 -0.7449
C 0.0831 0.6704 -0.9800
O -0.7092 1.3504 -1.5833
N -0.2580 -0.6234 -0.4993
C -1.2395 -0.6903 0.2991
C -1.7396 -1.9926 0.8418
O -2.6709 -2.0334 1.6074
O -1.0673 -3.0466 0.3959
C -1.5487 -4.3019 0.8936
H 0.1154 3.2861 0.1012
H 1.4275 4.4409 -0.0922
H 1.5790 3.1356 1.0799
H 1.4465 2.7851 -1.9595
H 2.9024 2.6404 -0.9906
H 1.7983 0.7175 0.2669
H 2.1078 0.3918 -1.4169
H -1.8011 0.1779 0.6445
H -0.9067 -5.0535 0.4509
H -1.4832 -4.3259 1.9779
H -2.5825 -4.4509 0.5940

CCCC(=O)/N=C\C(C)=O, C7H11NO2:

Vibrational wavenumbers, cm⁻¹: 36, 57, 81, 125, 142, 147, 182, 223, 280, 289, 355, 407, 466, 545, 583, 650, 683, 753, 843, 862, 891, 910, 922, 991, 1052, 1070, 1090, 1112, 1163, 1214, 1256, 1306, 1378, 1390, 1400, 1409, 1423, 1458, 1472, 1481, 1490, 1505, 1514, 1704, 1768, 1785, 3040, 3042, 3043, 3050, 3083, 3095, 3111, 3114, 3115, 3137, 3172
Zero-point energy: 108.5 kcal/mol
Entropy at 298.15 K (vibrations below 60 cm^-1 counted as 60): 440.8 J/(mol K)
Rotational constants (GHz): 2.293, 0.869, 0.731

21
CCCC(=O)/N=C\C(C)=O C7H11NO2
C -1.5074 2.1226 0.6092
C -1.4494 1.2230 1.8356
C -0.9131 -0.1671 1.5289
C 0.5606 -0.1689 1.2102
O 1.3185 0.7475 1.4080
N 1.0638 -1.4414 0.8372
C 1.2919 -1.7652 -0.3646
C 0.9777 -0.8860 -1.5558
C 1.6279 -1.2647 -2.8525
O 0.2271 0.0537 -1.4271
H -1.9122 3.1000 0.8682
H -2.1418 1.6875 -0.1635
H -0.5161 2.2645 0.1848
H -2.4471 1.1170 2.2640
H -0.8197 1.6802 2.5988
H -1.4440 -0.6235 0.6910
H -1.0438 -0.8353 2.3836
H 1.7350 -2.7387 -0.5638
H 1.3598 -2.2876 -3.1187
H 2.7122 -1.2356 -2.7366
H 1.3198 -0.5821 -3.6371

CCCC(=O)/N=C/Cl, C5H8ClNO:

Vibrational wavenumbers, cm⁻¹: 37, 78, 115, 152, 177, 212, 288, 296, 378, 499, 577, 648, 774, 841, 878, 906, 927, 962, 1070, 1104, 1110, 1174, 1252, 1306, 1337, 1380, 1408, 1420, 1457, 1492, 1508, 1518, 1664, 1776, 3039, 3040, 3054, 3078, 3096, 3117, 3127, 3133
Zero-point energy: 79.2 kcal/mol
Entropy at 298.15 K (vibrations below 60 cm^-1 counted as 60): 399.8 J/(mol K)
Rotational constants (GHz): 4.878, 0.639, 0.633

16
CCCC(=O)/N=C/Cl C5H8ClNO
C 1.9001 -0.2456 0.9206
C 0.5362 -0.3575 1.5882
C -0.5798 -0.6184 0.5906
C -0.8817 0.5595 -0.2949
O -0.4941 1.6857 -0.1084
N -1.7700 0.2289 -1.3635
C -1.4477 0.6775 -2.4925
Cl -2.4415 0.4187 -3.8711
H 2.6854 -0.0879 1.6574
H 1.9236 0.5915 0.2247
H 2.1378 -1.1564 0.3695
H 0.3159 0.5591 2.1348
H 0.5463 -1.1710 2.3143
H -0.3569 -1.4752 -0.0500
H -1.5205 -0.8633 1.0899
H -0.5530 1.2544 -2.7099

CCCC(=O)/N=C\Cl, C5H8ClNO:

Vibrational wavenumbers, cm⁻¹: 37, 52, 125, 133, 187, 246, 294, 365, 456, 523, 620, 629, 740, 782, 862, 893, 902, 922, 1069, 1092, 1112, 1163, 1255, 1304, 1339, 1379, 1404, 1421, 1457, 1491, 1507, 1517, 1706, 1796, 3035, 3039, 3054, 3077, 3096, 3116, 3131, 3198
Zero-point energy: 79.4 kcal/mol
Entropy at 298.15 K (vibrations below 60 cm^-1 counted as 60): 396.8 J/(mol K)
Rotational constants (GHz): 2.554, 1.131, 0.940

16
CCCC(=O)/N=C\Cl C5H8ClNO
C 2.0195 -0.1107 -0.1286
C 1.1788 1.1375 0.1009
C -0.2520 0.8073 0.4951
C -1.0534 0.2184 -0.6370
O -0.7303 0.2187 -1.7948
N -2.3280 -0.2659 -0.2376
C -2.5086 -1.4645 0.0674
Cl -1.2665 -2.6937 0.0788
H 1.6072 -0.7137 -0.9354
H 2.0538 -0.7248 0.7723
H 3.0425 0.1511 -0.3935
H 1.1655 1.7484 -0.8012
H 1.6219 1.7417 0.8933
H -0.2815 0.1053 1.3326
H -0.7951 1.6966 0.8251
H -3.4736 -1.8520 0.3623